Tautomeric equilibria, calculated (gas phase, 298.15 K, from a machine-learned potential, ±0.3 kcal/mol)

tautomer A	tautomer B	ΔH (A to B) (kcal/mol)	ΔG (A to B) (kcal/mol)
Sc1cscn1	S=C1CSC=N1	10.3	10.7
Sc1nc(Br)cs1	S=c1[nH]c(Br)cs1	-1.0	-0.5